**Deprotonation enthalpies, calculated (isolated molecules, 298.15 K, from a machine-learned potential, ±0.02 eV)**

**OCc1nnno1**

ion formed	atom	deprotonation enthalpy (eV)
[O-]Cc1nnno1	O	15.408

**NCc1cccc2ccc(CO)cc12**

ion formed	atom	deprotonation enthalpy (eV)
NCc1cccc2ccc(C[O-])cc12	O	15.786
[NH-]Cc1cccc2ccc(CO)cc12	N	16.678